Computed enthalpies of isomers (gas phase, 298.15 K, from a machine-learned potential, ±0.2 kcal/mol)

C14H21FN4O2

{"isomer": "C[C@@H]1C[C@@H](O)[C@@]1(F)NC(=O)N(c1ccnnc1)C(C)(C)C", "relative_enthalpy_kcal_per_mol": 1.6}
{"isomer": "C[C@@H]1C[C@@H](O)[C@]1(F)NC(=O)N(c1ccnnc1)C(C)(C)C", "relative_enthalpy_kcal_per_mol": 1.2}
{"isomer": "C[C@@H]1C[C@H](O)[C@@]1(F)NC(=O)N(c1ccnnc1)C(C)(C)C", "relative_enthalpy_kcal_per_mol": 0.7}
{"isomer": "C[C@@H]1C[C@H](O)[C@]1(F)NC(=O)N(c1ccnnc1)C(C)(C)C", "relative_enthalpy_kcal_per_mol": 0.0}

C11H13NO3

{"isomer": "COc1ccc([C@@H]2C[N@]2CC(=O)O)cc1", "relative_enthalpy_kcal_per_mol": 1.5}
{"isomer": "COc1ccc([C@@H]2C[N@@]2CC(=O)O)cc1", "relative_enthalpy_kcal_per_mol": 0.0}

C11H18S

{"isomer": "C=C[C@@H]1CSC[C@@H]2CC[C@H](C)[C@@H]21", "relative_enthalpy_kcal_per_mol": 5.1}
{"isomer": "C=C[C@@H]1CSC[C@@H]2CC[C@@H](C)[C@@H]21", "relative_enthalpy_kcal_per_mol": 2.5}
{"isomer": "C=C[C@@H]1CSC[C@H]2CC[C@@H](C)[C@@H]21", "relative_enthalpy_kcal_per_mol": 0.2}
{"isomer": "C=C[C@@H]1CSC[C@@H]2CC[C@H](C)[C@H]21", "relative_enthalpy_kcal_per_mol": 0.0}